Enthalpies of isomers (computed, isolated molecules, 298.15 K)

C8H10O3S2 (±0.01 eV):

| isomer | relative enthalpy (eV) |
| --- | --- |
| CS(=O)(=O)C/C(O)=C\c1cccs1 | 0.094 |
| CS(=O)(=O)C/C(O)=C/c1cccs1 | 0.000 |

C7H15NO3 (±0.009 eV):

| isomer | relative enthalpy (eV) |
| --- | --- |
| COCC/N=C(/COC)OC | 0.154 |
| COCC/N=C(\COC)OC | 0.000 |

C7H14O2 (±0.018 eV):

| isomer | relative enthalpy (eV) |
| --- | --- |
| COO/C=C/CC(C)C | 4.354 |
| CO[C@@H]1CCC[C@@H]1CO | 1.478 |
| O=CCCCCCCO | 1.312 |
| CC[C@@H](C=O)CCCO | 1.249 |
| CC(C)[C@@H](C=O)CCO | 1.229 |
| OC[C@@H]1CCC[C@H]1CO | 1.090 |
| CC(C)(C)[C@@H](O)CC=O | 0.965 |
| CC(=O)[C@@H](C)CCCO | 0.904 |
| CC(=O)CC[C@@H](C)CO | 0.852 |
| OC[C@@H]1CCC[C@H](O)C1 | 0.840 |
| CC[C@@H](O)CCC(C)=O | 0.778 |
| CC(C)(C)CCC(=O)O | 0.000 |

C5H9FO (±0.007 eV):

| isomer | relative enthalpy (eV) |
| --- | --- |
| C[C@@H]1CO[C@H](F)C1 | 0.032 |
| C[C@@H]1CO[C@@H](F)C1 | 0.000 |